# Geometry, computed (gas phase, Å, at the energy minimum)

## c1cnc(C[C@@H]2CNC[C@H]3CC[C@H]32)cn1, C12H17N3

32
c1cnc(C[C@@H]2CNC[C@H]3CC[C@H]32)cn1
C 2.9105 -1.3372 3.2263
C 2.5732 -0.0375 2.8808
N 2.1143 0.2843 1.6683
C 1.9956 -0.7165 0.7911
C 1.4465 -0.4238 -0.5710
C -0.0629 -0.7099 -0.6678
C -0.5062 -0.6853 -2.1283
N -0.4557 0.6822 -2.6307
C -1.5194 1.4696 -2.0184
C -1.2448 1.6439 -0.5299
C -2.5436 1.6140 0.3086
C -2.3522 0.0875 0.4731
C -0.8563 0.3019 0.1473
C 2.3481 -2.0224 1.1519
N 2.8026 -2.3466 2.3580
H 3.2767 -1.5742 4.2158
H 2.6754 0.7691 3.5947
H 1.6340 0.6192 -0.8195
H 1.9696 -1.0408 -1.3052
H -0.2495 -1.7138 -0.2696
H 0.1591 -1.3094 -2.7261
H -1.5200 -1.1077 -2.2081
H -0.5649 0.6812 -3.6350
H -1.5713 2.4441 -2.5038
H -2.4983 0.9828 -2.1545
H -0.5589 2.4737 -0.3677
H -3.4558 1.9665 -0.1718
H -2.4166 2.1300 1.2585
H -2.8670 -0.4688 -0.3096
H -2.5938 -0.3561 1.4367
H -0.3292 0.5259 1.0753
H 2.2606 -2.8259 0.4305

Rotational constants (GHz): 1.263, 0.360, 0.322

## CO/C(C[N+](=O)[O-])=N\Cc1ccco1, C8H10N2O4

24
CO/C(C[N+](=O)[O-])=N\Cc1ccco1
C -0.3540 0.9264 3.2470
O 0.1601 0.4665 1.9976
C -0.6836 0.0583 1.0237
C -2.1392 -0.1344 1.3211
N -2.8555 1.1569 1.5917
O -3.9007 1.0771 2.2144
O -2.3623 2.1824 1.1537
N -0.2690 -0.2466 -0.1320
C 1.1573 -0.1045 -0.3699
C 1.4701 -0.5116 -1.7651
C 0.7150 -0.9146 -2.8145
C 1.6310 -1.1609 -3.8914
C 2.8642 -0.8877 -3.4071
O 2.7882 -0.4881 -2.1057
H -0.8423 1.8912 3.1307
H 0.5090 1.0319 3.8942
H -1.0402 0.2057 3.6897
H -2.6074 -0.5532 0.4365
H -2.3362 -0.7689 2.1795
H 1.7290 -0.7180 0.3324
H 1.4705 0.9294 -0.1988
H -0.3540 -1.0186 -2.8120
H 1.3990 -1.4956 -4.8865
H 3.8509 -0.9229 -3.8291

Rotational constants (GHz): 1.773, 0.286, 0.260

## C=CO[C@@H](/C=C/CC(C)=O)c1cccs1, C12H14O2S

29
C=CO[C@@H](/C=C/CC(C)=O)c1cccs1
C 2.3024 1.2023 0.9796
C 1.6655 1.7623 -0.0498
O 0.8508 1.1717 -0.9600
C 0.7514 -0.2522 -0.9166
C -0.1911 -0.7293 0.1540
C -0.9747 0.0685 0.8748
C -1.8943 -0.4300 1.9470
C -1.4004 -0.0919 3.3466
C -0.9304 1.3190 3.5861
O -1.3913 -0.9293 4.2200
C 0.3298 -0.7154 -2.2756
C 1.1253 -1.2591 -3.2460
C 0.4142 -1.5559 -4.4394
C -0.9083 -1.2268 -4.3453
S -1.2957 -0.5693 -2.8148
H 2.9383 1.8281 1.5850
H 2.2112 0.1605 1.2432
H 1.7533 2.8172 -0.2683
H 1.7502 -0.6622 -0.7317
H -0.2191 -1.8045 0.2980
H -0.9252 1.1378 0.7072
H -2.8784 0.0358 1.8363
H -2.0212 -1.5092 1.8950
H -1.6688 2.0344 3.2218
H -0.7497 1.4706 4.6453
H -0.0101 1.4931 3.0255
H 2.1818 -1.4339 -3.1052
H 0.8592 -1.9908 -5.3205
H -1.6749 -1.3418 -5.0925

Rotational constants (GHz): 0.978, 0.277, 0.236

## CN(C)C[C@@](O)(C#N)CN, C6H13N3O

23
CN(C)C[C@@](O)(C#N)CN
C 0.2911 2.7260 0.0137
N 0.1716 1.3782 0.5511
C -0.6240 1.3950 1.7740
C -0.3609 0.4574 -0.4431
C 0.1877 -0.9622 -0.2249
O 1.5485 -0.8841 0.1155
C -0.5645 -1.6686 0.8450
N -1.1691 -2.2523 1.6401
C 0.0617 -1.7953 -1.5086
N 0.5743 -3.1445 -1.4238
H 0.7431 3.3711 0.7643
H 0.9326 2.7173 -0.8649
H -0.6828 3.1509 -0.2644
H -0.6808 0.4014 2.2093
H -1.6459 1.7516 1.5873
H -0.1515 2.0579 2.4957
H -1.4580 0.4466 -0.4675
H -0.0009 0.7746 -1.4221
H 1.6340 -0.0226 0.5592
H 0.6174 -1.2553 -2.2759
H -0.9869 -1.8266 -1.8084
H 1.5279 -3.1252 -1.0867
H 0.0353 -3.6913 -0.7649

Rotational constants (GHz): 2.158, 0.894, 0.732

## N#CC[C@@H]1CC[C@@H]1c1ccc([N+](=O)[O-])cc1, C12H12N2O2

28
N#CC[C@@H]1CC[C@@H]1c1ccc([N+](=O)[O-])cc1
N -1.5767 1.0697 -3.2235
C -1.8408 0.4858 -2.2610
C -2.1246 -0.2976 -1.0582
C -1.2689 -1.5532 -1.0058
C -1.3643 -2.4498 0.2435
C 0.1556 -2.6914 0.1257
C 0.2755 -1.4299 -0.7644
C 0.6895 -0.1603 -0.0751
C 1.1325 0.9132 -0.8545
C 1.4819 2.1260 -0.2792
C 1.3807 2.2570 1.0968
N 1.7476 3.5341 1.7195
O 1.6204 3.6304 2.9316
O 2.1576 4.4231 0.9889
C 0.9482 1.2187 1.9046
C 0.6057 0.0114 1.3094
H -1.9391 0.3299 -0.1853
H -3.1822 -0.5631 -1.0568
H -1.4319 -2.1433 -1.9076
H -2.0238 -3.3124 0.1901
H -1.6160 -1.8660 1.1292
H 0.3711 -3.5876 -0.4521
H 0.7431 -2.7157 1.0405
H 0.8720 -1.5465 -1.6672
H 1.1958 0.7997 -1.9282
H 1.8239 2.9580 -0.8739
H 0.8887 1.3614 2.9720
H 0.2782 -0.8016 1.9409

Rotational constants (GHz): 0.951, 0.322, 0.270

## N#CC[C@@H]1CC[C@H]1c1ccc([N+](=O)[O-])cc1, C12H12N2O2

28
N#CC[C@@H]1CC[C@H]1c1ccc([N+](=O)[O-])cc1
N -0.3992 -4.3424 -0.6443
C 0.2244 -3.6184 0.0066
C 0.9655 -2.6624 0.8296
C 0.0668 -1.5452 1.3426
C -1.2225 -1.8718 2.1214
C -1.8701 -0.6434 1.4459
C -0.8028 -0.7582 0.3294
C -0.2369 0.4555 -0.3350
C 0.2288 1.5397 0.4149
C 0.7712 2.6569 -0.2016
C 0.8428 2.6790 -1.5867
N 1.4153 3.8572 -2.2477
O 1.4523 3.8593 -3.4692
O 1.8212 4.7645 -1.5360
C 0.3928 1.6262 -2.3649
C -0.1455 0.5164 -1.7265
H 1.4186 -3.2028 1.6613
H 1.7760 -2.2501 0.2268
H 0.6793 -0.8454 1.9136
H -1.1683 -1.8969 3.2067
H -1.6706 -2.7964 1.7576
H -1.7241 0.2586 2.0390
H -2.9118 -0.7109 1.1445
H -1.1654 -1.4544 -0.4298
H 0.1670 1.5162 1.4948
H 1.1335 3.5000 0.3649
H 0.4658 1.6841 -3.4393
H -0.5041 -0.3150 -2.3185

Rotational constants (GHz): 1.277, 0.240, 0.220